Bonds broken and formed, computed (gas phase, 298.15 K, bond dissociation enthalpies in kJ/mol, ±2 kJ/mol):

C=CCC(O)C#N + BrBr (bromine) → N#CC(O)CC=CBr + Br (hydrogen bromide)
Broken: C-H in C=CCC(O)C#N 466.0, Br-Br in BrBr (bromine) 192.5
Formed: C-Br in N#CC(O)CC=CBr 335.8, H-Br in Br (hydrogen bromide) 364.7
ΔH = 658.5 - 700.5 = -42.0 kJ/mol